Electron affinities of radicals, computed (isolated molecules, 298.15 K, ±2 kJ/mol)

{"radical": "[CH2]S(=O)(=O)c1c(CC#N)cccc1COc1cnccn1", "anion": "[CH2-]S(=O)(=O)c1c(CC#N)cccc1COc1cnccn1", "electron_affinity_kj_per_mol": 282}
{"radical": "CS(=O)(=O)c1c([CH]C#N)cccc1COc1cnccn1", "anion": "CS(=O)(=O)c1c([CH-]C#N)cccc1COc1cnccn1", "electron_affinity_kj_per_mol": 264}
{"radical": "CN(C)[C](O)C(=O)OCC(N)=O", "anion": "CN(C)[C-](O)C(=O)OCC(N)=O", "electron_affinity_kj_per_mol": 149}
{"radical": "CN(C)C([O])C(=O)OCC(N)=O", "anion": "CN(C)C([O-])C(=O)OCC(N)=O", "electron_affinity_kj_per_mol": 329}
{"radical": "CN(C)C(O)C(=O)O[CH]C(N)=O", "anion": "CN(C)C(O)C(=O)O[CH-]C(N)=O", "electron_affinity_kj_per_mol": 174}
{"radical": "CN(C)C(O)C(=O)OCC([NH])=O", "anion": "CN(C)C(O)C(=O)OCC([NH-])=O", "electron_affinity_kj_per_mol": 335}
{"radical": "[O]Cc1cc(S)cc(CO)c1", "anion": "[O-]Cc1cc(S)cc(CO)c1", "electron_affinity_kj_per_mol": 235}
{"radical": "OCc1cc([S])cc(CO)c1", "anion": "OCc1cc([S-])cc(CO)c1", "electron_affinity_kj_per_mol": 257}
{"radical": "[NH]C(=O)c1cnccc1F", "anion": "[NH-]C(=O)c1cnccc1F", "electron_affinity_kj_per_mol": 317}
{"radical": "CN([CH]C#N)CS(=O)(=O)c1cc(F)cnn1", "anion": "CN([CH-]C#N)CS(=O)(=O)c1cc(F)cnn1", "electron_affinity_kj_per_mol": 180}
{"radical": "CN([CH]S(=O)(=O)c1cc(F)cnn1)CC#N", "anion": "CN([CH-]S(=O)(=O)c1cc(F)cnn1)CC#N", "electron_affinity_kj_per_mol": 242}
{"radical": "C[Si](C)(C)C(=N[O])c1cncc(CC(=O)C2CCNC2)n1", "anion": "C[Si](C)(C)C(=N[O-])c1cncc(CC(=O)C2CCNC2)n1", "electron_affinity_kj_per_mol": 244}
{"radical": "C[Si](C)(C)C(=NO)c1cncc([CH]C(=O)C2CCNC2)n1", "anion": "C[Si](C)(C)C(=NO)c1cncc([CH-]C(=O)C2CCNC2)n1", "electron_affinity_kj_per_mol": 279}
{"radical": "C[Si](C)(C)C(=NO)c1cncc(CC(=O)[C]2CCNC2)n1", "anion": "C[Si](C)(C)C(=NO)c1cncc(CC(=O)[C-]2CCNC2)n1", "electron_affinity_kj_per_mol": 206}
{"radical": "C[Si](C)(C)C(=NO)c1cncc(CC(=O)C2CC[N]C2)n1", "anion": "C[Si](C)(C)C(=NO)c1cncc(CC(=O)C2CC[N-]C2)n1", "electron_affinity_kj_per_mol": 147}
{"radical": "CC([NH])(C#N)CF", "anion": "CC([NH-])(C#N)CF", "electron_affinity_kj_per_mol": 199}